Computed electron affinities of radicals (isolated molecules, 298.15 K, ±2 kJ/mol):

radical,anion,electron affinity (kJ/mol)
[O]C(=O)C1CCNC1,O=C([O-])C1CCNC1,343
O=C(O)[C]1CCNC1,O=C(O)[C-]1CCNC1,152
O=C(O)C1CC[N]C1,O=C(O)C1CC[N-]C1,110
COC(=O)[CH]N=CCN,COC(=O)[CH-]N=CCN,175
COC(=O)CN=CC[NH],COC(=O)CN=CC[NH-],117
N[N]c1cnnnc1S,N[N-]c1cnnnc1S,235
NNc1cnnnc1[S],NNc1cnnnc1[S-],316